Conformers (calculated, gas phase, atoms numbered as in the SMILES, hydrogens last, from a machine-learned potential, ±0.1 kcal/mol)

C=C/C=C(/C(=O)COC)c1ccco1:

conformer	shape	ΔE (kcal/mol)
1	C1-C2-C3-C4 -179°; C3-C4-C5-O6 160°; C4-C5-C7-O8 -45°; C5-C7-O8-C9 -63°; C3-C4-C10-C11 -157°	0.00
2	C1-C2-C3-C4 -176°; C3-C4-C5-O6 10°; C4-C5-C7-O8 171°; C5-C7-O8-C9 -72°; C3-C4-C10-C11 48°	0.47
3	C1-C2-C3-C4 177°; C3-C4-C5-O6 -10°; C4-C5-C7-O8 -169°; C5-C7-O8-C9 -78°; C3-C4-C10-C11 -50°	0.51
4	C1-C2-C3-C4 -180°; C3-C4-C5-O6 8°; C4-C5-C7-O8 177°; C5-C7-O8-C9 -73°; C3-C4-C10-C11 -108°	1.66
5	C1-C2-C3-C4 177°; C3-C4-C5-O6 -7°; C4-C5-C7-O8 -170°; C5-C7-O8-C9 -178°; C3-C4-C10-C11 -51°	1.85

C=C/C=C(\C(=O)COC)c1ccco1:

conformer	shape	ΔE (kcal/mol)
1	C1-C2-C3-C4 -178°; C3-C4-C5-O6 -41°; C4-C5-C7-O8 -28°; C5-C7-O8-C9 -72°; C3-C4-C10-C11 -23°	0.00
2	C1-C2-C3-C4 178°; C3-C4-C5-O6 53°; C4-C5-C7-O8 30°; C5-C7-O8-C9 73°; C3-C4-C10-C11 -162°	0.34
3	C1-C2-C3-C4 -179°; C3-C4-C5-O6 -83°; C4-C5-C7-O8 178°; C5-C7-O8-C9 -73°; C3-C4-C10-C11 175°	0.46
4	C1-C2-C3-C4 -178°; C3-C4-C5-O6 -68°; C4-C5-C7-O8 175°; C5-C7-O8-C9 76°; C3-C4-C10-C11 170°	0.51
5	C1-C2-C3-C4 -179°; C3-C4-C5-O6 -50°; C4-C5-C7-O8 -31°; C5-C7-O8-C9 171°; C3-C4-C10-C11 160°	0.85